Reaction energies (computed, gas phase, 298.15 K, ±0.8 kcal/mol):

reaction: ΔH (kcal/mol) | Gibbs energy of reaction (kcal/mol)
- CC(=O)c1ccc2nc(S(C)(=O)=O)[nH]c2c1 + C ⇌ CC=O + Cc1ccc2nc(S(C)(=O)=O)[nH]c2c1: 10.2 | 7.2
- ClN1CCC(C2CC2)C1 + [H][H] ⇌ CC(C)C1CCN(Cl)C1: -37.7 | -29.5
- CC(=O)OCC(C)CS(C)(=O)=O + ClCl ⇌ CC(=O)OCC(C)CS(=O)(=O)CCl + Cl: -23.0 | -22.0
- CC(C)c1c[nH]c2cc(Cl)ccc12 + ClCl ⇌ CC(CCl)c1c[nH]c2cc(Cl)ccc12 + Cl: -29.8 | -29.1
- C=CCCC(C=C)c1ccc(N)cc1 + C ⇌ C=C + C=CC(CCC)c1ccc(N)cc1: 5.8 | 4.4
- C=CC=C(C(=O)CC#N)c1ccc(N)cc1 + C=C ⇌ N#CCC(=O)C1(c2ccc(N)cc2)C=CCCC1: -36.5 | -22.2
- CBC(N)=O + ClCl ⇌ NC(=O)BCCl + Cl: -26.7 | -25.9
- C=CC(Br)OCC=Cc1ccccc1 + C ⇌ C=CC(Br)OC + CC=Cc1ccccc1: 5.2 | 1.7
- CCCCC(Br)SC + C ⇌ CC + CCCC(Br)SC: 2.7 | 2.0
- COc1ccc(CCCC=O)cc1 + ClCl ⇌ COc1ccc(CCCC=O)cc1Cl + Cl: -27.9 | -27.2
- CCc1ccc2c(C(N)=O)c[nH]c2c1 + ClCl ⇌ NC(=O)c1c[nH]c2cc(CCCl)ccc12 + Cl: -28.9 | -28.2